A distorted molecule: calculated positions (pm) and forces (nN, ±0.014); atoms in the order of the SMILES, hydrogens last

CS[C@@H]1C[C@H]1/C=C/C(C)C

Energy above the relaxed shape: 49 zJ

atom,x (pm),y (pm),z (pm),Fx (nN),Fy (nN),Fz (nN)
C1,-299.9,-75.9,307.9,0.124,-0.047,-0.084
S2,-152.0,0.1,377.3,-1.030,0.641,1.364
C3,-49.9,0.4,238.4,2.076,-8.094,-1.684
C4,51.6,102.2,213.9,0.751,1.909,0.342
C5,-64.6,87.1,120.4,-0.704,1.666,-0.766
C6,-47.6,37.8,-18.1,-0.152,-0.294,0.122
C7,67.1,33.9,-86.0,0.019,0.016,0.036
C8,82.2,-20.1,-225.0,0.008,0.006,-0.019
C9,177.4,-139.7,-225.8,0.015,0.055,-0.024
C10,133.0,88.8,-319.5,-0.011,-0.021,0.021
H11,-334.8,-19.1,221.9,-0.013,0.003,0.007
H12,-280.2,-178.9,278.8,0.010,0.024,-0.023
H13,-376.3,-74.8,385.2,0.044,0.027,0.005
H14,-12.6,-108.8,208.8,-1.305,3.579,1.033
H15,48.8,184.6,283.5,0.179,0.407,-0.245
H16,150.0,74.9,178.9,-0.093,-0.276,0.182
H17,-145.3,157.8,135.3,0.106,0.418,-0.298
H18,-137.7,0.8,-66.3,0.011,0.002,-0.006
H19,157.9,72.1,-40.0,-0.005,-0.008,0.008
H20,-16.1,-53.5,-259.4,0.004,0.008,0.002
H21,276.3,-109.5,-190.7,-0.008,-0.009,0.005
H22,188.6,-179.8,-326.6,-0.008,0.010,0.007
H23,141.3,-219.1,-160.8,-0.016,-0.029,0.022
H24,64.8,173.6,-322.0,-0.005,0.007,-0.003
H25,230.6,124.9,-286.7,0.001,0.004,0.002
H26,143.9,50.1,-420.8,0.001,-0.004,-0.006